Heart cut from zinc sulfide, Zn12S12, heated, 1.5 ps at each temperature, computed

temperature (K),bonds left from before heating,pieces,outcome
300,100%,1,holds its shape
700,88%,1,bends but holds
1100,81%,1,rearranges
1600,75%,1,rearranges
2200,69%,1,loses its order

Rocket cut from silicon carbide, C14H44Si15, heated, 1.5 ps at each temperature

temperature (K),bonds left from before heating,pieces,outcome
300,100%,1,holds its shape
700,100%,1,holds its shape
1100,100%,1,holds its shape
1600,100%,1,holds its shape
2200,100%,1,holds its shape